Computed effects of one substituent (isolated molecules, 298.15 K, ±1.9 kJ/mol)

**Bond dissociation enthalpy**

substituent,molecule,product,bond dissociation enthalpy (kJ/mol)
2-thienyl,CN(C)C(F)Cc1cccs1,CN(C)C(F)[CH]c1cccs1 + [H],370.5
propynyl,CC#CCC(F)N(C)C,CC#C[CH]C(F)N(C)C + [H],373.9
trifluoromethoxy,CN(C)C(F)COC(F)(F)F,CN(C)C(F)[CH]OC(F)(F)F + [H],415.1
carboxymethyl,CN(C)C(F)CCC(=O)O,CN(C)C(F)[CH]CC(=O)O + [H],421.0
H,CC(F)N(C)C,[CH2]C(F)N(C)C + [H],429.2

**Hydration of the carbonyl group with O**

substituent,molecule,product,reaction enthalpy (kJ/mol)
aminomethyl,NCC(=O)CC1CC1,NCC(O)(O)CC1CC1,-40.6
propargyl,C#CCC(=O)CC1CC1,C#CCC(O)(O)CC1CC1,-33.7
benzyl,O=C(Cc1ccccc1)CC1CC1,OC(O)(Cc1ccccc1)CC1CC1,-30.8
isopropyl,CC(C)C(=O)CC1CC1,CC(C)C(O)(O)CC1CC1,-27.7
dimethylphosphino,CP(C)C(=O)CC1CC1,CP(C)C(O)(O)CC1CC1,-17.7

**Proton affinity**

substituent,molecule,product,proton affinity (kJ/mol)
cyanomethyl,N#CCC1CCC1=O,N#CCC1CCC1=[OH+],798.8
tert-butyl,CC(C)(C)C1CCC1=O,CC(C)(C)C1CCC1=[OH+],823.3
cyclopropyl,O=C1CCC1C1CC1,[OH+]=C1CCC1C1CC1,827.5
2-furyl,O=C1CCC1c1ccco1,[OH+]=C1CCC1c1ccco1,829.9
hydroxymethyl,O=C1CCC1CO,OCC1CCC1=[OH+],842.6